Conformers of CC(=O)c1nc(C(N)=O)cs1, computed (gas phase, atoms numbered as in the SMILES, hydrogens last, ±0.1 kcal/mol)

conformer: shape, relative energy (kcal/mol)
1: C1-C2-C4-N5 0°; N5-C6-C7-N8 0°; C6-C7-N8-H15 -1°, 0.00
2: C1-C2-C4-N5 179°; N5-C6-C7-N8 0°; C6-C7-N8-H15 179°, 4.25
3: C1-C2-C4-N5 -1°; N5-C6-C7-N8 -156°; C6-C7-N8-H15 174°, 6.44